## Reaction thermochemistry (calculated, isolated molecules, 298.15 K, ±2 kJ/mol)

reaction                                                   heat of reaction (kJ/mol)
CP(C)CCC(Br)CCl → C=C(Br)CCP(C)C + Cl (hydrogen chloride)  63.2
CP(C)CCC(Br)CCl + C (methane) → CC(Br)CCl + CCP(C)C        14.0